Computed reaction thermochemistry (gas phase, 298.15 K, from a machine-learned potential, ±0.02 eV)

reaction: heat of reaction (eV); ΔG (eV)
C=C(C)C(=N)CC#CC + bromine (BrBr) = CC#CCC(=N)C(C)(Br)CBr: -1.125; -0.603
C=C(C)C(=N)CC#CC + hydrogen chloride (Cl) = CC#CCC(=N)C(C)CCl: -0.427; 0.034
C=C(C)C(=N)COC + hydrogen chloride (Cl) = COCC(=N)C(C)(C)Cl: -0.606; -0.129
C=C(C)C(=N)COC + hydrogen ([H][H]) = C=C(C)C(N)COC: -0.833; -0.461
C=C(C)C(C)=N + methane (C) = C=C(C)C=N + ethane (CC): 0.273; 0.234
C=C(C)C(C)=N + water (O) = CC(=N)C(C)(C)O: -0.557; -0.066